Computed tautomeric equilibria (gas phase, 298.15 K, ±0.5 kcal/mol)

tautomer A	tautomer B	ΔH (A to B) (kcal/mol)	ΔG (A to B) (kcal/mol)
O=C(O)C1CC=C(O)C(C2CC2)C1	O=C(O)C1CCC(=O)C(C2CC2)C1	-9.3	-9.7
OC1=CCC(=C(O)O)CC1C1CC1	O=C(O)C1CCC(=O)C(C2CC2)C1	-34.2	-33.7
O=C(O)C1CCC(O)=C(C2CC2)C1	O=C(O)C1CCC(=O)C(C2CC2)C1	-6.8	-6.8
OC(O)=C1CCC(O)=C(C2CC2)C1	O=C(O)C1CCC(=O)C(C2CC2)C1	-32.6	-31.9
C=CC1=CCC(=NC(=C)O)O1	C=Cc1ccc(NC(C)=O)o1	-28.0	-28.8
C=Cc1ccc(NC(=C)O)o1	C=Cc1ccc(NC(C)=O)o1	-25.6	-25.9
C=Cc1ccc(N=C(C)O)o1	C=Cc1ccc(NC(C)=O)o1	-6.9	-7.7
CC=C1C=CC(=NC(C)=O)O1	C=Cc1ccc(NC(C)=O)o1	-3.9	-3.8
CSCOC(O)=CN(C)C	CSCOC(=O)CN(C)C	-20.4	-20.5